Conformers (calculated, isolated molecules, atoms numbered as in the SMILES, hydrogens last, from a machine-learned potential, ±0.4 kJ/mol)

**CC(=O)CC[C@H](C#N)CC=O**

conformer	shape	energy above the lowest (kJ/mol)
1	C1-C2-C4-C5 169°; C2-C4-C5-C6 -81°; C4-C5-C6-C7 -167°; C5-C6-C9-C10 -84°; C6-C9-C10-O11 -7°	0.00
2	C1-C2-C4-C5 -177°; C2-C4-C5-C6 84°; C4-C5-C6-C7 58°; C5-C6-C9-C10 -65°; C6-C9-C10-O11 -20°	1.32
3	C1-C2-C4-C5 -167°; C2-C4-C5-C6 66°; C4-C5-C6-C7 -173°; C5-C6-C9-C10 -88°; C6-C9-C10-O11 -1°	4.90
4	C1-C2-C4-C5 -179°; C2-C4-C5-C6 -177°; C4-C5-C6-C7 -58°; C5-C6-C9-C10 -167°; C6-C9-C10-O11 8°	6.12
5	C1-C2-C4-C5 174°; C2-C4-C5-C6 -67°; C4-C5-C6-C7 -56°; C5-C6-C9-C10 -177°; C6-C9-C10-O11 131°	6.56

**CC(=O)CC[C@H](CC=O)CC(=O)O**

conformer	shape	energy above the lowest (kJ/mol)
1	C1-C2-C4-C5 169°; C2-C4-C5-C6 -63°; C4-C5-C6-C7 -52°; C5-C6-C7-C8 90°; C6-C7-C8-O9 -118°	0.00
2	C1-C2-C4-C5 -163°; C2-C4-C5-C6 65°; C4-C5-C6-C7 -165°; C5-C6-C7-C8 -66°; C6-C7-C8-O9 -4°	1.63
3	C1-C2-C4-C5 -174°; C2-C4-C5-C6 72°; C4-C5-C6-C7 -155°; C5-C6-C7-C8 -61°; C6-C7-C8-O9 1°	6.18
4	C1-C2-C4-C5 -166°; C2-C4-C5-C6 81°; C4-C5-C6-C7 57°; C5-C6-C7-C8 54°; C6-C7-C8-O9 -118°	7.38